**Calculated reaction enthalpies from bond strengths (isolated molecules, 298.15 K, bond dissociation enthalpies in kcal/mol, from a machine-learned potential, ±0.5 kcal/mol)**

CC(=O)c1cc(S)on1 + methane, C -> CC(=O)c1cc(C)on1 + hydrogen sulfide, S
Broken: C-S in CC(=O)c1cc(S)on1 93.6, C-H in methane, C 104.7
Formed: C-C in CC(=O)c1cc(C)on1 113.6, S-H in hydrogen sulfide, S 90.9
ΔH = 198.3 - 204.5 = -6.2 kcal/mol